Calculated positions (Å), relaxed molecules. Atoms in the order of the SMILES, hydrogens last

COC[C@H](N=O)c1ccco1

atom x y z
C1 -1.413 -0.880 -3.120
O2 -0.936 0.137 -2.268
C3 -0.559 -0.374 -1.013
C4 0.074 0.764 -0.246
N5 1.374 1.100 -0.951
O6 1.488 2.271 -1.191
C7 0.413 0.407 1.152
C8 0.418 1.123 2.305
C9 0.898 0.240 3.324
C10 1.150 -0.939 2.708
O11 0.863 -0.860 1.381
H12 -1.698 -0.408 -4.055
H13 -2.285 -1.381 -2.689
H14 -0.637 -1.626 -3.313
H15 0.164 -1.188 -1.123
H16 -1.427 -0.758 -0.465
H17 -0.553 1.655 -0.265
H18 0.116 2.150 2.411
H19 1.034 0.456 4.368
H20 1.516 -1.889 3.052

Angles: C1–O2–C3 112°, O2–C3–C4 107°, C3–C4–N5 107°, C3–C4–C7 113°, N5–C4–C7 107°, C4–N5–O6 113°, C4–C7–C8 132°, C4–C7–O11 117°, C8–C7–O11 110°, C7–C8–C9 106°, C8–C9–C10 106°, C9–C10–O11 111°, C7–O11–C10 107°

C4 [C@H]: H17, N5, C7 anticlockwise seen from C3

O=CCC(=O)C(=O)CCl

atom x y z
O1 0.866 -1.019 1.659
C2 1.790 -0.693 0.954
C3 1.609 -0.259 -0.479
C4 0.143 -0.284 -0.824
O5 -0.356 -1.049 -1.614
C6 -0.720 0.758 -0.104
O7 -0.221 1.788 0.269
C8 -2.171 0.376 0.037
Cl9 -3.127 1.641 0.798
H10 2.825 -0.706 1.330
H11 2.009 0.752 -0.582
H12 2.159 -0.927 -1.141
H13 -2.579 0.150 -0.944
H14 -2.228 -0.529 0.641

Angles: O1–C2–C3 123°, C2–C3–C4 109°, C3–C4–O5 124°, C3–C4–C6 115°, O5–C4–C6 120°, C4–C6–O7 120°, C4–C6–C8 114°, O7–C6–C8 126°, C6–C8–Cl9 112°

CC(=O)CC(=O)/N=C\C1CC1

atom x y z
C1 -0.947 -2.280 2.562
C2 -0.783 -1.431 1.331
O3 -0.820 -0.223 1.368
C4 -0.578 -2.183 0.029
C5 -0.315 -1.244 -1.127
O6 -1.138 -1.027 -1.988
N7 0.996 -0.759 -1.166
C8 1.243 0.491 -1.126
C9 0.302 1.596 -0.941
C10 0.809 2.796 -0.171
C11 0.627 2.895 -1.646
H12 -1.177 -1.653 3.417
H13 -1.740 -3.014 2.411
H14 -0.027 -2.834 2.746
H15 -1.476 -2.763 -0.185
H16 0.256 -2.875 0.149
H17 2.290 0.778 -1.229
H18 -0.737 1.336 -0.824
H19 1.818 2.745 0.211
H20 0.098 3.283 0.475
H21 1.511 2.915 -2.267
H22 -0.212 3.454 -2.028

Angles: C1–C2–O3 122°, C1–C2–C4 116°, O3–C2–C4 122°, C2–C4–C5 112°, C4–C5–O6 122°, C4–C5–N7 114°, O6–C5–N7 124°, C5–N7–C8 121°, N7–C8–C9 128°, C8–C9–C10 117°, C8–C9–C11 117°, C10–C9–C11 59°, C9–C10–C11 61°, C9–C11–C10 61°

N7=C8 Z: C5 and C9 on the same side

CC#C[C@H](N)C(=O)NCC(N)=O

atom x y z
C1 2.879 2.569 0.023
C2 1.729 1.883 0.602
C3 0.769 1.322 1.070
C4 -0.372 0.601 1.634
N5 0.099 -0.431 2.561
C6 -1.168 -0.013 0.472
O7 -1.914 0.675 -0.212
N8 -0.950 -1.320 0.272
C9 -1.579 -2.049 -0.810
C10 -0.861 -1.860 -2.144
N11 -0.916 -0.598 -2.627
O12 -0.304 -2.783 -2.710
H13 3.480 1.879 -0.566
H14 2.551 3.379 -0.625
H15 3.508 2.990 0.805
H16 -1.050 1.324 2.094
H17 0.910 -0.096 3.061
H18 -0.618 -0.646 3.242
H19 -0.277 -1.759 0.882
H20 -2.609 -1.704 -0.901
H21 -1.563 -3.109 -0.580
H22 -0.403 -0.387 -3.463
H23 -1.343 0.136 -2.080

Angles: C1–C2–C3 179°, C2–C3–C4 178°, C3–C4–N5 110°, C3–C4–C6 108°, N5–C4–C6 111°, C4–C6–O7 121°, C4–C6–N8 115°, O7–C6–N8 124°, C6–N8–C9 122°, N8–C9–C10 113°, C9–C10–N11 114°, C9–C10–O12 122°, N11–C10–O12 124°

C4 [C@H]: H16, N5, C6 anticlockwise seen from C3